Heats of reaction (computed, gas phase, 298.15 K, machine-learned potential, ±3 kJ/mol):

reaction: reaction enthalpy (kJ/mol)
CSN1CCC(C(O)Cl)C1 + Cl (hydrogen chloride) ⇌ CSN1CCC(CO)C1 + ClCl (chlorine): 144.8
CSN1CCC(C=O)C1 + [H][H] (hydrogen) ⇌ CSN1CCC(CO)C1: -73.7
OCC1CCN(SCCl)C1 + Cl (hydrogen chloride) ⇌ CSN1CCC(CO)C1 + ClCl (chlorine): 112.2
C=C1CCN(SC)C1 + O (water) ⇌ CSN1CCC(CO)C1: -33.5
CSN1CCC(Cc2cccc([N+](=O)[O-])c2)C1 + O (water) ⇌ CSN1CCC(Cc2ccccc2)C1 + O[N+](=O)[O-] (nitric acid): 128.4
CSN1CCC(C)C1 + Cc1ccccc1 (toluene) ⇌ CSN1CCC(Cc2ccccc2)C1 + C (methane): -13.2
CSN1CCC(Cc2cccc(Cl)c2)C1 + Cl (hydrogen chloride) ⇌ CSN1CCC(Cc2ccccc2)C1 + ClCl (chlorine): 124.2
CSN1CCC(Cc2ccc(Cl)cc2)C1 + Cl (hydrogen chloride) ⇌ CSN1CCC(Cc2ccccc2)C1 + ClCl (chlorine): 123.4
CSN1CC(Cl)CC1Cl + Cl (hydrogen chloride) ⇌ CSN1CCC(Cl)C1 + ClCl (chlorine): 142.3
CSN1CCC(O)C1 + Cl (hydrogen chloride) ⇌ CSN1CCC(Cl)C1 + O (water): -21.7
CSN1CC=CC1 + Cl (hydrogen chloride) ⇌ CSN1CCC(Cl)C1: -68.3
ClCSN1CCC(Cl)C1 + Cl (hydrogen chloride) ⇌ CSN1CCC(Cl)C1 + ClCl (chlorine): 107.3
CSN1CCC(F)(Cl)C1 + Cl (hydrogen chloride) ⇌ CSN1CCC(F)C1 + ClCl (chlorine): 129.4
CSN1CCC(F)C1Cl + Cl (hydrogen chloride) ⇌ CSN1CCC(F)C1 + ClCl (chlorine): 143.4
CSN1CC(N)C(Cl)C1 + Cl (hydrogen chloride) ⇌ CSN1CCC(N)C1 + ClCl (chlorine): 128.2
NC1CCN(SCCl)C1 + Cl (hydrogen chloride) ⇌ CSN1CCC(N)C1 + ClCl (chlorine): 109.7
CSN1CCC(c2cccc([N+](=O)[O-])c2)C1 + O (water) ⇌ CSN1CCC(c2ccccc2)C1 + O[N+](=O)[O-] (nitric acid): 129.3
CSN1CC(Cl)C(c2ccccc2)C1 + Cl (hydrogen chloride) ⇌ CSN1CCC(c2ccccc2)C1 + ClCl (chlorine): 128.8
CSN1CCC(c2ccc([N+](=O)[O-])cc2)C1 + O (water) ⇌ CSN1CCC(c2ccccc2)C1 + O[N+](=O)[O-] (nitric acid): 129.7
CSN1CCC(c2ccc(Cl)cc2)C1 + Cl (hydrogen chloride) ⇌ CSN1CCC(c2ccccc2)C1 + ClCl (chlorine): 123.2
C1=CN(C2CC2)CC1 + Cl (hydrogen chloride) ⇌ ClC1CCN(C2CC2)C1: -46.4
ClC1CCN(C2CC2Cl)C1 + Cl (hydrogen chloride) ⇌ ClC1CCN(C2CC2)C1 + ClCl (chlorine): 116.9
CCCN1CCC(Cl)C1 ⇌ ClC1CCN(C2CC2)C1 + [H][H] (hydrogen): 146.8
CC(C)N1CCC(Cl)C1 ⇌ ClC1CCN(C2CC2)C1 + [H][H] (hydrogen): 154.8
ClN1CC=CC1 + Br (hydrogen bromide) ⇌ ClN1CCC(Br)C1: -71.7
ClN1C=CCC1 + Br (hydrogen bromide) ⇌ ClN1CCC(Br)C1: -57.9
ClC1CCN(Cl)C1 + Br (hydrogen bromide) ⇌ ClN1CCC(Br)C1 + Cl (hydrogen chloride): -7.8
NC1CCN(Cl)C1 + Br (hydrogen bromide) ⇌ ClN1CCC(Br)C1 + N (ammonia): -13.9